Calculated conformers (isolated molecules, atoms numbered as in the SMILES, hydrogens last, ±0.4 kJ/mol)

**COC(=O)COc1cccc(C(N)=O)c1**

conformer	shape	energy above the lowest (kJ/mol)
1	C1-O2-C3-O4 1°; O2-C3-C5-O6 177°; C3-C5-O6-C7 -74°; C5-O6-C7-C8 -178°; C10-C11-C12-N13 -17°	0.00
2	C1-O2-C3-O4 -2°; O2-C3-C5-O6 -42°; C3-C5-O6-C7 -62°; C5-O6-C7-C8 172°; C10-C11-C12-N13 -163°	1.65
3	C1-O2-C3-O4 0°; O2-C3-C5-O6 -171°; C3-C5-O6-C7 -80°; C5-O6-C7-C8 -168°; C10-C11-C12-N13 -153°	3.85
4	C1-O2-C3-O4 0°; O2-C3-C5-O6 -177°; C3-C5-O6-C7 178°; C5-O6-C7-C8 -177°; C10-C11-C12-N13 -16°	4.56
5	C1-O2-C3-O4 1°; O2-C3-C5-O6 -174°; C3-C5-O6-C7 73°; C5-O6-C7-C8 0°; C10-C11-C12-N13 161°	5.16

**COC(=O)COc1cccc(N(C)C)c1**

conformer	shape	energy above the lowest (kJ/mol)
1	C1-O2-C3-O4 3°; O2-C3-C5-O6 30°; C3-C5-O6-C7 65°; C5-O6-C7-C8 -177°; C10-C11-N12-C13 -17°	0.00
2	C1-O2-C3-O4 -3°; O2-C3-C5-O6 -24°; C3-C5-O6-C7 -69°; C5-O6-C7-C8 -2°; C10-C11-N12-C13 164°	0.60
3	C1-O2-C3-O4 -3°; O2-C3-C5-O6 -26°; C3-C5-O6-C7 -68°; C5-O6-C7-C8 -2°; C10-C11-N12-C13 -20°	0.64
4	C1-O2-C3-O4 2°; O2-C3-C5-O6 -169°; C3-C5-O6-C7 73°; C5-O6-C7-C8 2°; C10-C11-N12-C13 -20°	2.15

**COC(=O)COc1cccc(S)c1**

conformer	shape	energy above the lowest (kJ/mol)
1	C1-O2-C3-O4 -3°; O2-C3-C5-O6 -28°; C3-C5-O6-C7 -67°; C5-O6-C7-C8 179°; C10-C11-S12-H22 -179°	0.00
2	C1-O2-C3-O4 -2°; O2-C3-C5-O6 -26°; C3-C5-O6-C7 -68°; C5-O6-C7-C8 -2°; C10-C11-S12-H22 -179°	0.05
3	C1-O2-C3-O4 1°; O2-C3-C5-O6 -169°; C3-C5-O6-C7 72°; C5-O6-C7-C8 -179°; C10-C11-S12-H22 2°	1.15
4	C1-O2-C3-O4 -1°; O2-C3-C5-O6 172°; C3-C5-O6-C7 -73°; C5-O6-C7-C8 -1°; C10-C11-S12-H22 179°	1.31
5	C1-O2-C3-O4 -1°; O2-C3-C5-O6 174°; C3-C5-O6-C7 -73°; C5-O6-C7-C8 -1°; C10-C11-S12-H22 0°	1.59

**COC(=O)c1cccc(OCC(C)(C)C)c1**

conformer	shape	energy above the lowest (kJ/mol)
1	C1-O2-C3-O4 0°; O2-C3-C5-C6 0°; C8-C9-O10-C11 180°; C9-O10-C11-C12 180°; O10-C11-C12-C13 -60°	0.00
2	C1-O2-C3-O4 0°; O2-C3-C5-C6 180°; C8-C9-O10-C11 -180°; C9-O10-C11-C12 180°; O10-C11-C12-C13 60°	1.36
3	C1-O2-C3-O4 0°; O2-C3-C5-C6 -179°; C8-C9-O10-C11 0°; C9-O10-C11-C12 -180°; O10-C11-C12-C13 180°	2.67
4	C1-O2-C3-O4 0°; O2-C3-C5-C6 2°; C8-C9-O10-C11 -2°; C9-O10-C11-C12 -178°; O10-C11-C12-C13 180°	2.91